Calculated forces (eV/Å, ±0.009) and positions (Å), distorted molecules. Atoms in the order of the SMILES, hydrogens last

C=C/C=C(/C(=O)CCl)c1ccc(F)cc1

Energy above the relaxed shape: 0.48 eV

25
forces, positions
C 0.05 -0.01 0.08 -0.92 -0.18 -3.84
C 0.01 -0.04 -0.48 -0.49 -0.08 -2.57
C -1.85 -0.39 -6.41 -1.39 0.22 -1.48
C 2.82 0.48 9.26 -1.07 0.30 -0.28
C -0.16 -0.10 -1.28 -2.12 0.67 0.79
O 0.06 0.02 0.25 -3.16 1.19 0.44
C 0.25 -0.05 -0.16 -1.91 0.35 2.26
Cl -0.01 0.02 -0.02 -1.81 -1.41 2.47
C -0.81 0.03 -1.07 0.34 0.05 0.32
C -0.03 0.05 0.06 0.92 -1.21 0.20
C -0.02 -0.04 0.04 2.22 -1.44 0.65
C -0.02 0.03 0.01 2.92 -0.39 1.22
F 0.02 0.00 0.00 4.17 -0.61 1.65
C 0.00 -0.05 0.03 2.37 0.87 1.36
C -0.25 0.00 -0.10 1.08 1.09 0.90
H 0.02 0.00 0.00 -1.96 -0.04 -4.08
H 0.00 0.00 0.00 -0.24 -0.39 -4.65
H 0.00 0.00 0.01 0.56 -0.22 -2.34
H -0.07 0.00 -0.15 -2.42 0.41 -1.72
H -0.03 0.02 -0.04 -2.76 0.71 2.82
H -0.01 -0.01 0.00 -0.98 0.77 2.64
H 0.02 0.00 -0.03 0.35 -2.02 -0.24
H 0.00 0.00 0.00 2.68 -2.41 0.56
H 0.00 0.00 0.01 2.95 1.66 1.80
H 0.02 0.02 -0.02 0.64 2.07 0.99

C=C/C=C/[C@H](OC=C)C(=O)OC

Energy above the relaxed shape: 4.06 eV

24
forces, positions
C 6.51 -6.29 -2.38 -2.63 1.40 3.40
C -8.38 7.45 7.01 -2.33 1.19 1.99
C 5.74 -5.76 -5.33 -1.48 0.41 1.45
C -3.43 3.98 7.02 -1.34 0.23 0.03
C 3.72 -5.54 -6.64 -0.40 -0.51 -0.54
O 0.89 -1.47 3.22 0.31 -1.32 0.28
C 2.46 -1.69 3.70 1.05 -2.36 -0.17
C -2.68 2.51 -2.57 1.35 -2.76 -1.38
C -4.23 0.88 -0.33 0.63 0.20 -1.45
O 0.58 0.00 -0.95 0.28 0.55 -2.55
O 4.53 2.84 0.16 1.62 0.55 -0.77
C -1.83 -3.66 -0.71 2.55 1.58 -1.59
H -2.10 1.99 0.98 -3.26 2.01 3.88
H -2.33 2.52 -1.61 -1.89 0.61 4.10
H 0.91 -0.73 -0.86 -3.06 1.87 1.50
H -0.12 0.15 -0.45 -0.85 -0.18 2.12
H -0.61 0.45 -1.26 -1.95 0.91 -0.49
H -0.36 0.86 0.56 -0.82 -1.23 -1.32
H -1.89 1.63 -1.65 1.65 -2.92 0.71
H 1.30 -1.45 0.49 0.77 -2.15 -2.17
H 0.52 -0.54 -0.08 1.89 -3.63 -1.62
H 0.07 1.31 1.08 2.77 0.93 -2.50
H 0.21 0.11 0.23 1.92 2.42 -1.85
H 0.52 0.45 0.35 3.36 1.69 -0.93